Computed enthalpies of isomers of C6H6F3NO (gas phase, 298.15 K, ±0.009 eV):

isomer: relative enthalpy (eV)
C#CC[C@@H]1C[N@]1OC(F)(F)F: 0.076
C#CC[C@@H]1C[N@@]1OC(F)(F)F: 0.000